Computed enthalpies of isomers (gas phase, 298.15 K, ±0.011 eV)

C5H11BO3

isomer,ΔH relative to the lowest isomer listed (eV)
C/C(=C/CCO)B(O)O,0.019
C/C(=C\CCO)B(O)O,0.000

C16H31FNOP

isomer,ΔH relative to the lowest isomer listed (eV)
CCO[C@]12C[C@H](F)CC[C@H]1C[C@H](CN)C[C@H](P(C)C)C2,0.105
CCO[C@]12C[C@H](F)CC[C@H]1C[C@@H](CN)C[C@H](P(C)C)C2,0.096
CCO[C@]12C[C@H](F)CC[C@@H]1C[C@@H](CN)C[C@@H](P(C)C)C2,0.018
CCO[C@]12C[C@H](F)CC[C@@H]1C[C@H](CN)C[C@H](P(C)C)C2,0.000

C10H12F3NO

isomer,ΔH relative to the lowest isomer listed (eV)
C#C[C@H]1CC[C@@H](C(F)(F)F)[C@@H](C(N)=O)C1,0.185
C#C[C@H]1CC[C@H](C(F)(F)F)[C@H](C(N)=O)C1,0.063
C#C[C@H]1CC[C@H](C(F)(F)F)[C@@H](C(N)=O)C1,0.024
C#C[C@H]1CC[C@@H](C(F)(F)F)[C@H](C(N)=O)C1,0.000